Distorted molecules: calculated positions (Å) and forces (kJ/mol/Å, ±0.9); atoms in the order of the SMILES, hydrogens last

COc1ccc(/C(COC(C)=O)=N/O)cc1:

Energy above the relaxed shape: 806.7 kJ/mol

| atom | x (Å) | y (Å) | z (Å) | Fx (kJ/mol/Å) | Fy (kJ/mol/Å) | Fz (kJ/mol/Å) |
| --- | --- | --- | --- | --- | --- | --- |
| C1 | -3.902 | 0.126 | -2.357 | -36.1 | -410.3 | -66.9 |
| O2 | -2.534 | -0.323 | -2.497 | -170.5 | -26.0 | -176.4 |
| C3 | -1.527 | 0.101 | -1.699 | -730.9 | -48.0 | -218.6 |
| C4 | -1.853 | 0.865 | -0.670 | -344.3 | 150.8 | 197.0 |
| C5 | -0.827 | 1.170 | 0.143 | -2017.7 | 820.8 | 931.5 |
| C6 | 0.238 | 0.892 | -0.118 | 2183.2 | -57.1 | 302.5 |
| C7 | 1.423 | 1.428 | 1.027 | -70.4 | -1054.8 | -776.9 |
| C8 | 2.684 | 0.374 | 1.142 | -558.9 | -47.6 | 530.2 |
| O9 | 2.385 | -1.070 | 0.876 | 385.2 | 456.3 | -289.3 |
| C10 | 1.584 | -1.596 | 1.645 | -652.0 | 95.1 | 588.6 |
| C11 | 1.140 | -2.887 | 1.195 | 102.3 | -419.1 | -92.8 |
| O12 | 0.957 | -1.013 | 2.625 | 268.7 | -162.7 | -306.9 |
| N13 | 1.365 | 2.542 | 1.407 | -92.4 | 475.3 | 205.7 |
| O14 | 2.421 | 2.673 | 2.255 | 147.4 | 275.8 | 204.0 |
| C15 | 0.557 | 0.255 | -1.170 | 734.8 | -700.5 | -692.6 |
| C16 | -0.370 | -0.352 | -2.026 | 682.4 | -87.1 | -214.7 |
| H17 | -4.032 | 1.164 | -2.310 | 1.4 | 145.9 | -25.8 |
| H18 | -4.459 | -0.395 | -3.304 | 125.6 | 151.4 | 233.2 |
| H19 | -4.303 | -0.344 | -1.405 | 12.5 | 57.2 | -105.6 |
| H20 | -2.925 | 1.151 | -0.437 | 163.8 | -43.0 | -37.6 |
| H21 | -1.010 | 1.782 | 1.146 | -6.5 | -120.9 | -211.7 |
| H22 | 3.493 | 0.627 | 0.657 | 370.5 | 112.8 | -286.2 |
| H23 | 2.857 | 0.459 | 2.250 | 24.5 | -39.9 | -107.9 |
| H24 | 0.667 | -2.915 | 0.212 | -25.0 | 77.0 | 6.1 |
| H25 | 0.483 | -3.402 | 1.895 | 15.8 | 30.9 | 3.8 |
| H26 | 2.018 | -3.606 | 0.952 | -102.1 | 114.7 | 74.4 |
| H27 | 2.260 | 3.556 | 2.631 | 46.0 | -54.6 | -3.0 |
| H28 | 1.779 | -0.201 | -1.403 | -345.4 | 183.1 | 85.4 |
| H29 | -0.040 | -0.928 | -3.015 | -112.0 | 124.8 | 250.6 |

C#CCCC(=O)O[C@H](C)CC=C:

Energy above the relaxed shape: 54.5 kJ/mol

| atom | x (Å) | y (Å) | z (Å) | Fx (kJ/mol/Å) | Fy (kJ/mol/Å) | Fz (kJ/mol/Å) |
| --- | --- | --- | --- | --- | --- | --- |
| C1 | 3.350 | 3.867 | -1.316 | 1.5 | -4.6 | 2.1 |
| C2 | 2.654 | 3.213 | -0.580 | -121.2 | -3.0 | 67.5 |
| C3 | 1.704 | 2.454 | 0.315 | 792.1 | -430.0 | -180.9 |
| C4 | 1.469 | 1.060 | -0.374 | -76.1 | 89.4 | 45.2 |
| C5 | 0.634 | 0.191 | 0.526 | -2.1 | -8.4 | -11.7 |
| O6 | 0.291 | 0.484 | 1.643 | -2.7 | 0.6 | 4.2 |
| O7 | 0.331 | -0.965 | -0.087 | -1.2 | -5.1 | 0.7 |
| C8 | -0.542 | -1.876 | 0.614 | -0.8 | 0.2 | 2.6 |
| C9 | -0.023 | -3.269 | 0.346 | 1.4 | -1.9 | -1.1 |
| C10 | -1.961 | -1.676 | 0.095 | -0.5 | -1.7 | -0.7 |
| C11 | -2.482 | -0.292 | 0.319 | -0.1 | -0.1 | 2.3 |
| C12 | -2.803 | 0.547 | -0.665 | 0.9 | -0.6 | -0.6 |
| H13 | 3.966 | 4.450 | -1.954 | 4.6 | -4.2 | -0.6 |
| H14 | 0.897 | 2.926 | 0.530 | -502.7 | 291.9 | 127.4 |
| H15 | 2.323 | 2.209 | 1.231 | -103.7 | 52.1 | -65.0 |
| H16 | 0.919 | 1.214 | -1.302 | -2.7 | -11.1 | -5.0 |
| H17 | 2.373 | 0.511 | -0.640 | 14.0 | 33.3 | 15.6 |
| H18 | -0.493 | -1.637 | 1.675 | -0.1 | 0.1 | -1.2 |
| H19 | 0.997 | -3.375 | 0.710 | -0.6 | 0.1 | 0.6 |
| H20 | -0.033 | -3.478 | -0.723 | -0.1 | 0.1 | 0.1 |
| H21 | -0.650 | -4.004 | 0.848 | 0.1 | 0.4 | 0.1 |
| H22 | -1.979 | -1.912 | -0.971 | 0.2 | -0.2 | -0.3 |
| H23 | -2.599 | -2.404 | 0.605 | 0.7 | 1.6 | -0.3 |
| H24 | -2.572 | 0.035 | 1.349 | -0.1 | -0.1 | -0.7 |
| H25 | -2.709 | 0.253 | -1.703 | -0.3 | 0.0 | -0.5 |
| H26 | -3.169 | 1.542 | -0.460 | -0.4 | 0.9 | 0.3 |

C/C=C\[C@H](C=O)COC:

Energy above the relaxed shape: 873.2 kJ/mol

| atom | x (Å) | y (Å) | z (Å) | Fx (kJ/mol/Å) | Fy (kJ/mol/Å) | Fz (kJ/mol/Å) |
| --- | --- | --- | --- | --- | --- | --- |
| C1 | -1.495 | -1.635 | 2.113 | 750.4 | -355.0 | 103.0 |
| C2 | -1.884 | -1.408 | 0.762 | -1427.3 | -1381.0 | 1814.3 |
| C3 | -1.451 | -0.735 | 0.016 | 1140.5 | 1702.9 | -1702.9 |
| C4 | -0.043 | 0.116 | 0.246 | 231.4 | -1186.5 | -807.0 |
| C5 | -0.253 | 1.096 | 1.001 | 235.0 | 756.9 | 1150.5 |
| O6 | 0.291 | 1.119 | 2.190 | -211.8 | 24.2 | -313.9 |
| C7 | 0.498 | 0.450 | -1.196 | 194.8 | 56.9 | 554.2 |
| O8 | 1.841 | 0.997 | -1.020 | -322.2 | -111.2 | 209.8 |
| C9 | 2.292 | 1.314 | -2.214 | 901.7 | -238.9 | 113.1 |
| H10 | -2.082 | -1.680 | 2.933 | -251.0 | 126.2 | 206.7 |
| H11 | -0.336 | -1.455 | 2.468 | -283.0 | 66.6 | -94.1 |
| H12 | -1.323 | -2.725 | 2.120 | -7.4 | -51.3 | -15.9 |
| H13 | -3.051 | -1.718 | 0.907 | 219.8 | 36.0 | -181.1 |
| H14 | -1.950 | -0.257 | -0.788 | -45.2 | -30.2 | -109.9 |
| H15 | 0.740 | -0.612 | 0.659 | -123.7 | 105.3 | -20.4 |
| H16 | -0.636 | 2.014 | 0.707 | -142.0 | 159.8 | -78.2 |
| H17 | -0.264 | 0.975 | -1.585 | -177.6 | 296.3 | -204.5 |
| H18 | 0.578 | -0.412 | -1.679 | 38.0 | -361.5 | -212.0 |
| H19 | 2.541 | 0.493 | -2.926 | -4.6 | 43.3 | 61.7 |
| H20 | 1.896 | 2.045 | -2.610 | -514.4 | 637.1 | -431.0 |
| H21 | 3.365 | 2.146 | -2.009 | -201.3 | -296.1 | -42.7 |

O=C[C@H](/C=C\c1ccc(C(F)(F)F)cc1)CCl:

Energy above the relaxed shape: 55.6 kJ/mol

| atom | x (Å) | y (Å) | z (Å) | Fx (kJ/mol/Å) | Fy (kJ/mol/Å) | Fz (kJ/mol/Å) |
| --- | --- | --- | --- | --- | --- | --- |
| O1 | 3.154 | -3.047 | 1.300 | 192.8 | -92.7 | 114.2 |
| C2 | 2.267 | -2.440 | 0.838 | -374.4 | 53.1 | -236.9 |
| C3 | 2.202 | -0.929 | 0.536 | 57.3 | -11.2 | 193.5 |
| C4 | 2.125 | -0.709 | -0.909 | 60.8 | -19.9 | -110.5 |
| C5 | 1.073 | -0.271 | -1.597 | -29.1 | -8.4 | -38.7 |
| C6 | -0.209 | 0.138 | -1.040 | -154.9 | 234.8 | 191.9 |
| C7 | -0.342 | 1.165 | -0.015 | 291.0 | -183.1 | -154.8 |
| C8 | -1.537 | 1.548 | 0.492 | 14.3 | 82.1 | 59.8 |
| C9 | -2.673 | 1.017 | -0.010 | -273.9 | -116.9 | -28.8 |
| C10 | -4.045 | 1.447 | 0.546 | 81.8 | 38.9 | -214.4 |
| F11 | -3.938 | 2.159 | 1.637 | -4.8 | 46.0 | 67.5 |
| F12 | -4.678 | 2.224 | -0.405 | 37.1 | -41.9 | 79.0 |
| F13 | -4.853 | 0.433 | 0.775 | -26.0 | -52.5 | 18.7 |
| C14 | -2.645 | 0.028 | -1.012 | -69.7 | 144.1 | 120.1 |
| C15 | -1.436 | -0.329 | -1.504 | 142.3 | -209.1 | -187.4 |
| C16 | 3.425 | -0.299 | 1.200 | 89.2 | -50.0 | -3.7 |
| Cl17 | 3.405 | 1.466 | 1.079 | -8.2 | 29.2 | 2.8 |
| H18 | 1.295 | -2.973 | 0.432 | 126.4 | 58.5 | 69.6 |
| H19 | 1.308 | -0.536 | 1.030 | -6.2 | -21.1 | -6.9 |
| H20 | 2.998 | -1.000 | -1.503 | -14.5 | 8.6 | 31.5 |
| H21 | 1.131 | -0.243 | -2.684 | 9.9 | -3.8 | 14.8 |
| H22 | 0.610 | 1.562 | 0.342 | -41.8 | 17.6 | 9.5 |
| H23 | -1.593 | 2.279 | 1.270 | 6.3 | 29.8 | 26.5 |
| H24 | -3.563 | -0.395 | -1.374 | -14.8 | -12.5 | -14.1 |
| H25 | -1.393 | -1.105 | -2.294 | -14.6 | 48.9 | 43.6 |
| H26 | 4.335 | -0.638 | 0.669 | -41.6 | 17.4 | 33.2 |
| H27 | 3.551 | -0.568 | 2.272 | -34.8 | 14.4 | -80.2 |

CO/C(CC(=O)O)=N/CC(F)F:

Energy above the relaxed shape: 1020.2 kJ/mol

| atom | x (Å) | y (Å) | z (Å) | Fx (kJ/mol/Å) | Fy (kJ/mol/Å) | Fz (kJ/mol/Å) |
| --- | --- | --- | --- | --- | --- | --- |
| C1 | 2.381 | 1.436 | 0.594 | 487.3 | 159.7 | -452.7 |
| O2 | 1.992 | 0.357 | -0.133 | -117.8 | -392.7 | -201.1 |
| C3 | 0.686 | -0.055 | -0.392 | 19.7 | 1524.2 | 978.2 |
| C4 | 0.365 | -1.264 | -0.603 | -591.0 | -475.1 | -792.6 |
| C5 | -0.007 | -2.369 | 0.172 | 168.8 | 10.7 | 384.7 |
| O6 | 0.131 | -2.204 | 1.357 | -95.5 | -113.6 | 120.7 |
| O7 | -0.070 | -3.516 | -0.445 | -100.6 | 135.1 | -314.4 |
| N8 | -0.311 | 0.945 | 0.486 | 1544.0 | -262.4 | -299.2 |
| C9 | -1.528 | 0.655 | 0.553 | -254.3 | -534.6 | -1171.2 |
| C10 | -1.930 | 1.506 | -0.607 | -400.8 | 697.6 | 191.2 |
| F11 | -3.320 | 1.660 | -0.151 | -57.8 | -45.0 | -215.9 |
| F12 | -1.735 | 1.251 | -1.911 | -50.8 | -144.8 | 108.3 |
| H13 | 3.673 | 1.519 | 0.352 | -322.2 | -50.9 | 65.1 |
| H14 | 2.110 | 2.299 | 0.012 | -79.6 | 92.7 | 108.0 |
| H15 | 2.394 | 1.325 | 1.595 | -105.8 | 8.7 | 315.7 |
| H16 | 1.021 | -1.578 | -1.293 | 278.4 | -184.9 | -247.7 |
| H17 | -0.469 | -1.015 | -1.489 | 98.3 | -122.8 | 171.4 |
| H18 | 0.074 | -4.208 | 0.126 | 23.0 | -229.5 | 228.5 |
| H19 | -1.748 | 0.905 | 1.390 | -460.9 | 294.0 | 935.1 |
| H20 | -1.827 | -0.322 | 0.163 | -42.1 | -78.1 | 92.7 |
| H21 | -1.720 | 2.688 | -0.511 | 59.6 | -288.1 | -5.0 |

C=C(C)CBc1ccco1:

Energy above the relaxed shape: 542.0 kJ/mol

| atom | x (Å) | y (Å) | z (Å) | Fx (kJ/mol/Å) | Fy (kJ/mol/Å) | Fz (kJ/mol/Å) |
| --- | --- | --- | --- | --- | --- | --- |
| C1 | -0.222 | -2.042 | 0.586 | 727.5 | -343.7 | 830.7 |
| C2 | -1.065 | -1.639 | -0.234 | -369.7 | -195.6 | 151.6 |
| C3 | -2.460 | -1.989 | -0.039 | 69.3 | -354.4 | -1.1 |
| C4 | -0.714 | -0.827 | -1.213 | 256.6 | 844.2 | -973.3 |
| B5 | -0.641 | 0.699 | -0.570 | -73.3 | -32.4 | 233.2 |
| C6 | 0.717 | 1.416 | -0.121 | -265.2 | -440.2 | -345.9 |
| C7 | 0.942 | 2.446 | 0.659 | -832.3 | 312.4 | 316.5 |
| C8 | 2.204 | 2.609 | 0.659 | 1076.0 | 721.4 | 461.0 |
| C9 | 2.891 | 1.761 | -0.048 | -281.8 | -342.4 | -226.7 |
| O10 | 1.914 | 0.888 | -0.611 | 4.6 | 159.8 | 93.3 |
| H11 | -0.397 | -2.668 | 1.618 | -28.5 | 138.9 | -273.2 |
| H12 | 0.915 | -1.780 | 0.644 | -207.1 | -28.7 | -87.3 |
| H13 | -3.039 | -1.154 | -0.102 | -190.9 | 205.6 | 30.5 |
| H14 | -2.530 | -2.644 | 0.877 | -47.3 | 101.4 | -94.5 |
| H15 | -2.648 | -2.597 | -0.930 | -68.8 | -16.2 | 15.0 |
| H16 | 0.429 | -0.748 | -1.759 | -298.1 | -133.2 | 147.7 |
| H17 | -1.554 | -0.666 | -2.158 | 217.6 | -80.5 | 233.0 |
| H18 | -1.702 | 1.145 | 0.049 | 143.3 | -38.8 | -115.8 |
| H19 | 0.148 | 3.125 | 1.276 | 192.3 | -199.0 | -182.4 |
| H20 | 2.994 | 3.538 | 1.304 | -285.9 | -274.1 | -185.9 |
| H21 | 3.802 | 1.463 | -0.383 | 261.6 | -4.3 | -26.3 |